## Reaction thermochemistry (calculated, gas phase, 298.15 K, ±0.02 eV)

reaction                                                                  type                                reaction enthalpy (eV)
O=C=NCC1CO1 + ClCl (chlorine) = O=C=NC(Cl)C1CO1 + Cl (hydrogen chloride)  chlorination of a saturated carbon  -1.234
O=C=NCCC(=O)O + C (methane) = CC(=O)O (acetic acid) + CCN=C=O             exchange of groups with methane     0.108